# Calculated bond lengths and angles of C=Cc1cccc(/C=C\c2ccc(F)cc2)c1 (gas phase, atoms numbered as in the SMILES, hydrogens last)

bond	length (Å)
C1=C2	1.337
C2-C3	1.469
C3:C4	1.398
C4:C5	1.389
C5:C6	1.389
C6:C7	1.399
C7-C8	1.473
C8=C9	1.343
C9-C10	1.475
C10:C11	1.396
C11:C12	1.391
C12:C13	1.382
C13-F14	1.343
C13:C15	1.384
C15:C16	1.388
C7:C17	1.394
C17:C3	1.395
C16:C10	1.398
C1-H18	1.082
C1-H19	1.080
C2-H20	1.084
C4-H21	1.082
C5-H22	1.081
C6-H23	1.082
C8-H24	1.084
C9-H25	1.084
C11-H26	1.082
C12-H27	1.080
C15-H28	1.080
C16-H29	1.081
C17-H30	1.081

angle	value (degrees)
C1-C2-C3	125.6
C2-C3-C4	119.5
C2-C3-C17	121.9
C4-C3-C17	118.7
C3-C4-C5	120.6
C4-C5-C6	120.1
C5-C6-C7	120.4
C6-C7-C8	119.5
C6-C7-C17	118.8
C8-C7-C17	121.7
C7-C8-C9	127.7
C8-C9-C10	127.5
C9-C10-C11	119.7
C9-C10-C16	121.8